Calculated conformers (isolated molecules, atoms numbered as in the SMILES, hydrogens last, ±0.004 eV)

C#CC[C@H](C)C#N

{"conformer": "1", "shape": "C2-C3-C4-C5 -64°", "relative_energy_ev": 0.000}
{"conformer": "2", "shape": "C2-C3-C4-C5 59°", "relative_energy_ev": 0.030}
{"conformer": "3", "shape": "C2-C3-C4-C5 -175°", "relative_energy_ev": 0.034}

COC(=O)/C=C/Cl

{"conformer": "1", "shape": "C1-O2-C3-O4 0°; O2-C3-C5-C6 180°", "relative_energy_ev": 0.000}
{"conformer": "2", "shape": "C1-O2-C3-O4 0°; O2-C3-C5-C6 1°", "relative_energy_ev": 0.022}

[SiH3][C@@H]1C=C[C@@H](c2ccco2)C=C1

{"conformer": "1", "shape": "C4-C5-C6-C7 -118°", "relative_energy_ev": 0.000}
{"conformer": "2", "shape": "C4-C5-C6-C7 60°", "relative_energy_ev": 0.014}

NC(=O)/C=C/C(=O)OCCCl

{"conformer": "1", "shape": "H12-N1-C2-O3 179°; N1-C2-C4-C5 180°; C4-C5-C6-O7 0°; C5-C6-O8-C9 -179°; C6-O8-C9-C10 -81°", "relative_energy_ev": 0.000}
{"conformer": "2", "shape": "H12-N1-C2-O3 -180°; N1-C2-C4-C5 -179°; C4-C5-C6-O7 0°; C5-C6-O8-C9 -180°; C6-O8-C9-C10 -79°", "relative_energy_ev": 0.008}
{"conformer": "3", "shape": "H12-N1-C2-O3 -1°; N1-C2-C4-C5 180°; C4-C5-C6-O7 0°; C5-C6-O8-C9 -180°; C6-O8-C9-C10 180°", "relative_energy_ev": 0.015}
{"conformer": "4", "shape": "H12-N1-C2-O3 179°; N1-C2-C4-C5 179°; C4-C5-C6-O7 0°; C5-C6-O8-C9 -180°; C6-O8-C9-C10 177°", "relative_energy_ev": 0.021}
{"conformer": "5", "shape": "H12-N1-C2-O3 177°; N1-C2-C4-C5 180°; C4-C5-C6-O7 173°; C5-C6-O8-C9 178°; C6-O8-C9-C10 -79°", "relative_energy_ev": 0.028}

NC(=O)/C=C\C(=O)OCCCl

{"conformer": "1", "shape": "H12-N1-C2-O3 179°; N1-C2-C4-C5 -2°; C4-C5-C6-O7 3°; C5-C6-O8-C9 -179°; C6-O8-C9-C10 -81°; hydrogen bond N1-H···O7 1.81 Å", "relative_energy_ev": 0.000}
{"conformer": "2", "shape": "H12-N1-C2-O3 -179°; N1-C2-C4-C5 1°; C4-C5-C6-O7 -3°; C5-C6-O8-C9 -180°; C6-O8-C9-C10 -80°; hydrogen bond N1-H···O7 1.81 Å", "relative_energy_ev": 0.001}
{"conformer": "3", "shape": "H12-N1-C2-O3 -179°; N1-C2-C4-C5 -4°; C4-C5-C6-O7 5°; C5-C6-O8-C9 -179°; C6-O8-C9-C10 178°; hydrogen bond N1-H···O7 1.81 Å", "relative_energy_ev": 0.006}
{"conformer": "4", "shape": "H12-N1-C2-O3 -3°; N1-C2-C4-C5 -6°; C4-C5-C6-O7 4°; C5-C6-O8-C9 179°; C6-O8-C9-C10 -178°; hydrogen bond N1-H···O7 1.81 Å", "relative_energy_ev": 0.008}
{"conformer": "5", "shape": "H12-N1-C2-O3 -180°; N1-C2-C4-C5 0°; C4-C5-C6-O7 0°; C5-C6-O8-C9 180°; C6-O8-C9-C10 -180°; hydrogen bond N1-H···O7 1.81 Å", "relative_energy_ev": 0.011}

C=CCCOC(=S)Cc1ccco1

{"conformer": "1", "shape": "C1-C2-C3-C4 120°; C2-C3-C4-O5 61°; C3-C4-O5-C6 -175°; C4-O5-C6-S7 -4°; O5-C6-C8-C9 -65°", "relative_energy_ev": 0.000}
{"conformer": "2", "shape": "C1-C2-C3-C4 121°; C2-C3-C4-O5 62°; C3-C4-O5-C6 -176°; C4-O5-C6-S7 -3°; O5-C6-C8-C9 -71°", "relative_energy_ev": 0.001}
{"conformer": "3", "shape": "C1-C2-C3-C4 -122°; C2-C3-C4-O5 65°; C3-C4-O5-C6 -179°; C4-O5-C6-S7 1°; O5-C6-C8-C9 54°", "relative_energy_ev": 0.021}
{"conformer": "4", "shape": "C1-C2-C3-C4 -122°; C2-C3-C4-O5 64°; C3-C4-O5-C6 -177°; C4-O5-C6-S7 -3°; O5-C6-C8-C9 -75°", "relative_energy_ev": 0.025}
{"conformer": "5", "shape": "C1-C2-C3-C4 122°; C2-C3-C4-O5 -64°; C3-C4-O5-C6 175°; C4-O5-C6-S7 2°; O5-C6-C8-C9 67°", "relative_energy_ev": 0.027}